## Calculated heats of reaction (gas phase, 298.15 K, ±0.6 kcal/mol)

reaction: type | ΔH (kcal/mol) | ΔG (kcal/mol) | log10 K
N#CC1CCCCO1 + C → C#N + CC1CCCCO1: exchange of groups with methane | 4.9 | 4.6 | -3.3
N#CC1CCCCO1 + O → NC(=O)C1CCCCO1: addition of water to the C≡N bond | -22.0 | -10.8 | 7.9
N#CC1CCCCO1 + ClCl → N#CC1CCC(Cl)CO1 + Cl: chlorination of a saturated carbon | -30.3 | -29.8 | 21.8
N#CC1CCCCO1 + ClCl → N#CC1CCCC(Cl)O1 + Cl: chlorination of a saturated carbon | -32.1 | -31.6 | 23.1
NC1CCCC(Br)O1 + ClCl → NC1OC(Br)CCC1Cl + Cl: chlorination of a saturated carbon | -28.5 | -28.0 | 20.5
NC1CCCC(Br)O1 + Cl → NC1CCCC(Cl)O1 + Br: exchange of bromine for chlorine | 1.8 | 1.8 | -1.3
NC1CCCC(Br)O1 + N → NC1CCCC(N)O1 + Br: exchange of bromine for amino | 1.4 | 2.0 | -1.5
NC1CCCC(Br)O1 → NC1CCC=CO1 + Br: loss of hydrogen bromide | 17.2 | 6.0 | -4.4
NC1CCCC(Br)O1 + ClCl → NC1CCCC(Cl)(Br)O1 + Cl: chlorination of a saturated carbon | -27.8 | -27.0 | 19.8
NC1CCCC(CO)O1 + ClCl → NC1CC(Cl)CC(CO)O1 + Cl: chlorination of a saturated carbon | -31.1 | -30.6 | 22.4
NC1CCCC(CO)O1 → NC1CCCC(C=O)O1 + [H][H]: loss of hydrogen from the alcohol | 20.5 | 11.2 | -8.2
NC1CCCC(CO)O1 + ClCl → NC1(Cl)CCCC(CO)O1 + Cl: chlorination of a saturated carbon | -35.1 | -34.3 | 25.2
NC1CCCC(CO)O1 + C → CC1CCCC(N)O1 + CO: exchange of groups with methane | 6.8 | 4.6 | -3.4
NC1CCCC(CO)O1 → C=C1CCCC(N)O1 + O: loss of water | 8.3 | -3.0 | 2.2